# Calculated proton affinities (gas phase, 298.15 K, ±0.4 kcal/mol)

## N#Cc1cncc(F)c1

ion formed: atom; proton affinity (kcal/mol)
N#Cc1c[nH+]cc(F)c1: N; 202.9
[NH+]#Cc1cncc(F)c1: N; 184.8

## COCC1C=N1

COCC1C=[NH+]1: N; 201.6
C[OH+]CC1C=N1: O; 197.1